**Conformers, calculated (gas phase, atoms numbered as in the SMILES, hydrogens last, from a machine-learned potential, ±0.004 eV)**

C/C(=C\N)Cc1ccccc1:

{"conformer": "1", "shape": "C2-C3-N4-H16 18°; C1-C2-C5-C6 61°; C2-C5-C6-C7 58°", "energy_above_the_lowest_ev": 0.000}
{"conformer": "2", "shape": "C2-C3-N4-H16 23°; C1-C2-C5-C6 -62°; C2-C5-C6-C7 -58°", "energy_above_the_lowest_ev": 0.003}
{"conformer": "3", "shape": "C2-C3-N4-H16 154°; C1-C2-C5-C6 -176°; C2-C5-C6-C7 -92°", "energy_above_the_lowest_ev": 0.024}

C=CC[C@H](N)C=O:

{"conformer": "1", "shape": "C1-C2-C3-C4 110°; C2-C3-C4-N5 -67°; C3-C4-N5-H14 -160°; C3-C4-C6-O7 136°", "energy_above_the_lowest_ev": 0.000}
{"conformer": "2", "shape": "C1-C2-C3-C4 -125°; C2-C3-C4-N5 -66°; C3-C4-N5-H14 170°; C3-C4-C6-O7 116°", "energy_above_the_lowest_ev": 0.000}
{"conformer": "3", "shape": "C1-C2-C3-C4 112°; C2-C3-C4-N5 59°; C3-C4-N5-H14 170°; C3-C4-C6-O7 126°", "energy_above_the_lowest_ev": 0.011}
{"conformer": "4", "shape": "C1-C2-C3-C4 -108°; C2-C3-C4-N5 61°; C3-C4-N5-H14 -180°; C3-C4-C6-O7 -14°", "energy_above_the_lowest_ev": 0.031}
{"conformer": "5", "shape": "C1-C2-C3-C4 108°; C2-C3-C4-N5 -176°; C3-C4-N5-H14 179°; C3-C4-C6-O7 113°", "energy_above_the_lowest_ev": 0.047}